Conformers (computed, gas phase, atoms numbered as in the SMILES, hydrogens last, ±0.1 kcal/mol)

C=CCC(=O)C(=O)CC#N:

conformer: shape, relative energy (kcal/mol)
1: C1-C2-C3-C4 -104°; C2-C3-C4-O5 -95°; C3-C4-C6-O7 15°; C4-C6-C8-C9 -177°, 0.00
2: C1-C2-C3-C4 -106°; C2-C3-C4-O5 112°; C3-C4-C6-O7 -8°; C4-C6-C8-C9 178°, 0.08
3: C1-C2-C3-C4 -127°; C2-C3-C4-O5 -6°; C3-C4-C6-O7 1°; C4-C6-C8-C9 179°, 0.11
4: C1-C2-C3-C4 105°; C2-C3-C4-O5 104°; C3-C4-C6-O7 -29°; C4-C6-C8-C9 -63°, 0.29

17
C=CCC(=O)C(=O)CC#N conformer 1, 0.00 kcal/mol
C 0.176 -2.687 -0.010
C 0.935 -1.830 0.670
C 0.380 -0.755 1.569
C 0.512 0.558 0.846
O 1.433 1.331 0.979
C -0.596 0.898 -0.165
O -1.638 0.295 -0.175
C -0.263 2.051 -1.094
C -1.363 2.378 -1.991
N -2.225 2.646 -2.711
H -0.903 -2.664 0.066
H 0.618 -3.430 -0.657
H 2.013 -1.856 0.567
H 0.949 -0.686 2.494
H -0.669 -0.951 1.779
H 0.016 2.918 -0.497
H 0.625 1.785 -1.670

17
C=CCC(=O)C(=O)CC#N conformer 2, 0.08 kcal/mol
C -0.264 -0.510 3.029
C -0.449 0.251 1.953
C -1.408 -0.108 0.849
C -0.653 -0.580 -0.366
O -0.661 -1.715 -0.781
C 0.188 0.471 -1.107
O 0.119 1.636 -0.814
C 1.063 -0.086 -2.215
C 1.809 0.956 -2.907
N 2.405 1.774 -3.463
H -0.814 -1.432 3.168
H 0.436 -0.225 3.800
H 0.110 1.170 1.829
H -1.994 0.770 0.571
H -2.070 -0.914 1.155
H 1.746 -0.820 -1.785
H 0.436 -0.638 -2.916

17
C=CCC(=O)C(=O)CC#N conformer 3, 0.11 kcal/mol
C 1.101 1.985 2.634
C 0.069 1.417 2.015
C 0.164 0.113 1.293
C -0.334 0.189 -0.124
O -0.865 1.152 -0.626
C -0.159 -1.081 -0.970
O 0.334 -2.074 -0.502
C -0.658 -0.962 -2.399
C -0.437 -2.182 -3.164
N -0.264 -3.143 -3.780
H 2.080 1.524 2.635
H 0.993 2.924 3.157
H -0.898 1.903 2.020
H -0.430 -0.664 1.786
H 1.184 -0.273 1.281
H -1.719 -0.712 -2.380
H -0.162 -0.117 -2.877

17
C=CCC(=O)C(=O)CC#N conformer 4, 0.29 kcal/mol
C -1.323 1.080 1.839
C -0.028 0.801 1.709
C 0.511 -0.595 1.540
C 0.919 -0.758 0.102
O 2.055 -0.747 -0.310
C -0.217 -0.940 -0.915
O -1.258 -1.458 -0.604
C 0.095 -0.505 -2.341
C 0.369 0.929 -2.383
N 0.564 2.068 -2.373
H -2.067 0.294 1.857
H -1.668 2.099 1.929
H 0.700 1.602 1.673
H 1.389 -0.764 2.160
H -0.265 -1.323 1.774
H -0.757 -0.746 -2.970
H 0.981 -1.037 -2.687

C=CCC(=O)C(=O)CCO:

1: C1-C2-C3-C4 127°; C2-C3-C4-O5 5°; C3-C4-C6-O7 -5°; C4-C6-C8-C9 177°; C6-C8-C9-O10 63°; hydrogen bond O10-H···O7 2.22 Å, 0.00
2: C1-C2-C3-C4 104°; C2-C3-C4-O5 94°; C3-C4-C6-O7 -13°; C4-C6-C8-C9 -176°; C6-C8-C9-O10 -64°; hydrogen bond O10-H···O7 2.21 Å, 0.00
3: C1-C2-C3-C4 107°; C2-C3-C4-O5 -110°; C3-C4-C6-O7 6°; C4-C6-C8-C9 179°; C6-C8-C9-O10 64°; hydrogen bond O10-H···O7 2.23 Å, 0.04